# Conformers, calculated (gas phase, atoms numbered as in the SMILES, hydrogens last, machine-learned potential, ±0.004 eV)

## O=C(C[SiH3])C(F)F

conformer: shape, relative energy (eV)
- 1: O1-C2-C3-Si4 79°; O1-C2-C5-F6 112°, 0.000
- 2: O1-C2-C3-Si4 -82°; O1-C2-C5-F6 -116°, 0.001
- 3: O1-C2-C3-Si4 -1°; O1-C2-C5-F6 121°, 0.035

## O=C(Oc1nccn1CCCc1cncnc1)c1[nH]ncc1Cl

- 1: O1-C2-O3-C4 4°; C2-O3-C4-N5 100°; C7-N8-C9-C10 55°; N8-C9-C10-C11 56°; C9-C10-C11-C12 58°; hydrogen bond N19-H···N14 2.06 Å, 0.000
- 2: O1-C2-O3-C4 -7°; C2-O3-C4-N5 -106°; C7-N8-C9-C10 63°; N8-C9-C10-C11 171°; C9-C10-C11-C12 -66°; hydrogen bond N19-H···N16 2.19 Å, 0.034
- 3: O1-C2-O3-C4 -5°; C2-O3-C4-N5 -92°; C7-N8-C9-C10 82°; N8-C9-C10-C11 167°; C9-C10-C11-C12 -64°, 0.135
- 4: O1-C2-O3-C4 0°; C2-O3-C4-N5 102°; C7-N8-C9-C10 115°; N8-C9-C10-C11 -57°; C9-C10-C11-C12 174°, 0.194
- 5: O1-C2-O3-C4 10°; C2-O3-C4-N5 109°; C7-N8-C9-C10 115°; N8-C9-C10-C11 -57°; C9-C10-C11-C12 -60°, 0.220

## O=C(c1cnc2c(c1)CCCCC2)[C@@H]1CCCc2ncoc21

- 1: O1-C2-C3-C4 -172°; O1-C2-C14-C15 13°, 0.000
- 2: O1-C2-C3-C4 179°; O1-C2-C14-C15 99°, 0.003
- 3: O1-C2-C3-C4 5°; O1-C2-C14-C15 14°, 0.024
- 4: O1-C2-C3-C4 10°; O1-C2-C14-C15 10°, 0.026
- 5: O1-C2-C3-C4 -178°; O1-C2-C14-C15 94°, 0.027

## C=CS(=O)(=O)CCCCl

- 1: C1-C2-S3-O4 2°; C2-S3-C6-C7 -177°; S3-C6-C7-C8 -78°; C6-C7-C8-Cl9 -63°, 0.000
- 2: C1-C2-S3-O4 -132°; C2-S3-C6-C7 -70°; S3-C6-C7-C8 -178°; C6-C7-C8-Cl9 -64°, 0.000
- 3: C1-C2-S3-O4 8°; C2-S3-C6-C7 -85°; S3-C6-C7-C8 66°; C6-C7-C8-Cl9 58°, 0.010
- 4: C1-C2-S3-O4 131°; C2-S3-C6-C7 71°; S3-C6-C7-C8 81°; C6-C7-C8-Cl9 65°, 0.011
- 5: C1-C2-S3-O4 -133°; C2-S3-C6-C7 -70°; S3-C6-C7-C8 177°; C6-C7-C8-Cl9 62°, 0.029